Electron affinities of radicals (computed, gas phase, 298.15 K, ±0.02 eV):

radical,anion,electron affinity (eV)
FC1=C[N]C=C1,Fc1cc[n-]c1,2.305
N[CH]C(=O)OCC(N)=O,N[CH-]C(=O)OCC(N)=O,1.610
[NH]C(=O)COC(=O)CN,[NH-]C(=O)COC(=O)CN,3.305
CN(C)CC=C[CH]C=O,CN(C)CC=C[CH-]C=O,1.892
[C]#CC=CCS(C)(=O)=O,[C-]#CC=CCS(C)(=O)=O,3.753
C#CC=C[CH]S(C)(=O)=O,C#CC=C[CH-]S(C)(=O)=O,2.350
C#CC=CCS([CH2])(=O)=O,C#CC=CCS([CH2-])(=O)=O,2.392
[NH]C(CO)CC=O,[NH-]C(CO)CC=O,1.769
NC(C[O])CC=O,NC(C[O-])CC=O,2.414
NC([CH]C=O)CO,NC([CH-]C=O)CO,2.363
[O]CCON=O,O=NOCC[O-],2.341
[O]CC1CC1CCl,[O-]CC1CC1CCl,2.240